# Bonds broken and formed, computed (isolated molecules, 298.15 K, bond dissociation enthalpies in kJ/mol, from a machine-learned potential, ±2 kJ/mol)

CC(=O)NCC(=O)OCCF + Cl (hydrogen chloride) → CC(=O)NCC(=O)Cl + OCCF: ΔH 54.3 kJ/mol
  broken: C-O in CC(=O)NCC(=O)OCCF 425.9, Cl-H in Cl (hydrogen chloride) 431.1
  formed: C-Cl in CC(=O)NCC(=O)Cl 354.0, O-H in OCCF 448.7